**Electron affinities of radicals, computed (isolated molecules, 298.15 K, ±0.03 eV)**

{"radical": "NC[N]c1nc(F)no1", "anion": "NC[N-]c1nc(F)no1", "electron_affinity_ev": 3.211}
{"radical": "NCOB(OCC([O])C1CCCOCC1)c1cnno1", "anion": "NCOB(OCC([O-])C1CCCOCC1)c1cnno1", "electron_affinity_ev": 2.661}
{"radical": "NCOC(NN)(C(=O)[N]C1CCCO1)c1ccccc1", "anion": "NCOC(NN)(C(=O)[N-]C1CCCO1)c1ccccc1", "electron_affinity_ev": 3.365}
{"radical": "NCOC1(F)CCCCN(C=O)[C]1C(N)=O", "anion": "NCOC1(F)CCCCN(C=O)[C-]1C(N)=O", "electron_affinity_ev": 2.475}
{"radical": "[NH]C(=O)C1N(C=O)CCCCC1(F)OCN", "anion": "[NH-]C(=O)C1N(C=O)CCCCC1(F)OCN", "electron_affinity_ev": 3.258}
{"radical": "[NH]COCc1cn[nH]c1CCO", "anion": "[NH-]COCc1cn[nH]c1CCO", "electron_affinity_ev": 2.130}
{"radical": "NCOCC1=C(CCO)[N]N=C1", "anion": "NCOCc1cn[n-]c1CCO", "electron_affinity_ev": 3.196}